**Computed bond dissociation enthalpy by substituent (isolated molecules, 298.15 K, ±2 kJ/mol)**

substituent	molecule	product	bond dissociation enthalpy (kJ/mol)
vinyl	C=Cc1cnc(NC(C)=O)cn1	C=Cc1cnc(NC(C)=O)[c]n1 + [H]	452
phenyl	CC(=O)Nc1cnc(-c2ccccc2)cn1	CC(=O)Nc1[c]nc(-c2ccccc2)cn1 + [H]	453
tert-butyl	CC(=O)Nc1cnc(C(C)(C)C)cn1	CC(=O)Nc1[c]nc(C(C)(C)C)cn1 + [H]	453
H	CC(=O)Nc1cnccn1	CC(=O)Nc1[c]nccn1 + [H]	454
methoxycarbonyl	COC(=O)c1cnc(NC(C)=O)cn1	COC(=O)c1cnc(NC(C)=O)[c]n1 + [H]	454
isopropyl	CC(=O)Nc1cnc(C(C)C)cn1	CC(=O)Nc1[c]nc(C(C)C)cn1 + [H]	454
ethyl	CCc1cnc(NC(C)=O)cn1	CCc1cnc(NC(C)=O)[c]n1 + [H]	454
dimethylamino	CC(=O)Nc1cnc(N(C)C)cn1	CC(=O)Nc1[c]nc(N(C)C)cn1 + [H]	455
benzyl	CC(=O)Nc1cnc(Cc2ccccc2)cn1	CC(=O)Nc1[c]nc(Cc2ccccc2)cn1 + [H]	455
aminomethyl	CC(=O)Nc1cnc(CN)cn1	CC(=O)Nc1[c]nc(CN)cn1 + [H]	455
cyclopropyl	CC(=O)Nc1cnc(C2CC2)cn1	CC(=O)Nc1[c]nc(C2CC2)cn1 + [H]	455
ethynyl	C#Cc1cnc(NC(C)=O)cn1	C#Cc1cnc(NC(C)=O)[c]n1 + [H]	455
acetyl	CC(=O)Nc1cnc(C(C)=O)cn1	CC(=O)Nc1[c]nc(C(C)=O)cn1 + [H]	456
cyano	CC(=O)Nc1cnc(C#N)cn1	CC(=O)Nc1[c]nc(C#N)cn1 + [H]	457
formyl	CC(=O)Nc1cnc(C=O)cn1	CC(=O)Nc1[c]nc(C=O)cn1 + [H]	457
amino	CC(=O)Nc1cnc(N)cn1	CC(=O)Nc1[c]nc(N)cn1 + [H]	458
methylthio	CSc1cnc(NC(C)=O)cn1	CSc1cnc(NC(C)=O)[c]n1 + [H]	458
mercapto	CC(=O)Nc1cnc(S)cn1	CC(=O)Nc1[c]nc(S)cn1 + [H]	458
trifluoromethyl	CC(=O)Nc1cnc(C(F)(F)F)cn1	CC(=O)Nc1[c]nc(C(F)(F)F)cn1 + [H]	458
carbamoyl	CC(=O)Nc1cnc(C(N)=O)cn1	CC(=O)Nc1[c]nc(C(N)=O)cn1 + [H]	458
hydroxymethyl	CC(=O)Nc1cnc(CO)cn1	CC(=O)Nc1[c]nc(CO)cn1 + [H]	458
acetamido	CC(=O)Nc1cnc(NC(C)=O)cn1	CC(=O)Nc1[c]nc(NC(C)=O)cn1 + [H]	459
methylsulfonyl	CC(=O)Nc1cnc(S(C)(=O)=O)cn1	CC(=O)Nc1[c]nc(S(C)(=O)=O)cn1 + [H]	459
bromo	CC(=O)Nc1cnc(Br)cn1	CC(=O)Nc1[c]nc(Br)cn1 + [H]	460
chloro	CC(=O)Nc1cnc(Cl)cn1	CC(=O)Nc1[c]nc(Cl)cn1 + [H]	460
acetoxy	CC(=O)Nc1cnc(OC(C)=O)cn1	CC(=O)Nc1[c]nc(OC(C)=O)cn1 + [H]	460
methoxy	COc1cnc(NC(C)=O)cn1	COc1cnc(NC(C)=O)[c]n1 + [H]	460
nitro	CC(=O)Nc1cnc([N+](=O)[O-])cn1	CC(=O)Nc1[c]nc([N+](=O)[O-])cn1 + [H]	460
carboxy	CC(=O)Nc1cnc(C(=O)O)cn1	CC(=O)Nc1[c]nc(C(=O)O)cn1 + [H]	462
hydroxy	CC(=O)Nc1cnc(O)cn1	CC(=O)Nc1[c]nc(O)cn1 + [H]	462
fluoro	CC(=O)Nc1cnc(F)cn1	CC(=O)Nc1[c]nc(F)cn1 + [H]	462

substituent	molecule	product	bond dissociation enthalpy (kJ/mol)
aminomethyl	NCCNS(=O)(=O)CCc1ccccc1	NCCN[S](=O)=O + [CH2]Cc1ccccc1	313
H	CNS(=O)(=O)CCc1ccccc1	CN[S](=O)=O + [CH2]Cc1ccccc1	313
acetoxy	CC(=O)OCNS(=O)(=O)CCc1ccccc1	CC(=O)OCN[S](=O)=O + [CH2]Cc1ccccc1	317
methoxycarbonyl	COC(=O)CNS(=O)(=O)CCc1ccccc1	COC(=O)CN[S](=O)=O + [CH2]Cc1ccccc1	318
methylthio	CSCNS(=O)(=O)CCc1ccccc1	CSCN[S](=O)=O + [CH2]Cc1ccccc1	318
amino	NCNS(=O)(=O)CCc1ccccc1	NCN[S](=O)=O + [CH2]Cc1ccccc1	318
carboxy	O=C(O)CNS(=O)(=O)CCc1ccccc1	O=C(O)CN[S](=O)=O + [CH2]Cc1ccccc1	318
dimethylamino	CN(C)CNS(=O)(=O)CCc1ccccc1	CN(C)CN[S](=O)=O + [CH2]Cc1ccccc1	318
ethynyl	C#CCNS(=O)(=O)CCc1ccccc1	C#CCN[S](=O)=O + [CH2]Cc1ccccc1	318
formyl	O=CCNS(=O)(=O)CCc1ccccc1	O=CCN[S](=O)=O + [CH2]Cc1ccccc1	320
acetamido	CC(=O)NCNS(=O)(=O)CCc1ccccc1	CC(=O)NCN[S](=O)=O + [CH2]Cc1ccccc1	320
acetyl	CC(=O)CNS(=O)(=O)CCc1ccccc1	CC(=O)CN[S](=O)=O + [CH2]Cc1ccccc1	320
hydroxymethyl	O=S(=O)(CCc1ccccc1)NCCO	O=[S](=O)NCCO + [CH2]Cc1ccccc1	321
cyclopropyl	O=S(=O)(CCc1ccccc1)NCC1CC1	O=[S](=O)NCC1CC1 + [CH2]Cc1ccccc1	321
nitro	O=[N+]([O-])CNS(=O)(=O)CCc1ccccc1	O=[N+]([O-])CN[S](=O)=O + [CH2]Cc1ccccc1	321
methoxy	COCNS(=O)(=O)CCc1ccccc1	COCN[S](=O)=O + [CH2]Cc1ccccc1	323
methyl	CCNS(=O)(=O)CCc1ccccc1	CCN[S](=O)=O + [CH2]Cc1ccccc1	323
isopropyl	CC(C)CNS(=O)(=O)CCc1ccccc1	CC(C)CN[S](=O)=O + [CH2]Cc1ccccc1	323
mercapto	O=S(=O)(CCc1ccccc1)NCS	O=[S](=O)NCS + [CH2]Cc1ccccc1	324
vinyl	C=CCNS(=O)(=O)CCc1ccccc1	C=CCN[S](=O)=O + [CH2]Cc1ccccc1	325
carbamoyl	NC(=O)CNS(=O)(=O)CCc1ccccc1	NC(=O)CN[S](=O)=O + [CH2]Cc1ccccc1	325
ethyl	CCCNS(=O)(=O)CCc1ccccc1	CCCN[S](=O)=O + [CH2]Cc1ccccc1	325
trifluoromethyl	O=S(=O)(CCc1ccccc1)NCC(F)(F)F	O=[S](=O)NCC(F)(F)F + [CH2]Cc1ccccc1	326
tert-butyl	CC(C)(C)CNS(=O)(=O)CCc1ccccc1	CC(C)(C)CN[S](=O)=O + [CH2]Cc1ccccc1	327
hydroxy	O=S(=O)(CCc1ccccc1)NCO	O=[S](=O)NCO + [CH2]Cc1ccccc1	329
chloro	O=S(=O)(CCc1ccccc1)NCCl	O=[S](=O)NCCl + [CH2]Cc1ccccc1	330
bromo	O=S(=O)(CCc1ccccc1)NCBr	O=[S](=O)NCBr + [CH2]Cc1ccccc1	331
fluoro	O=S(=O)(CCc1ccccc1)NCF	O=[S](=O)NCF + [CH2]Cc1ccccc1	331
methylsulfonyl	CS(=O)(=O)CNS(=O)(=O)CCc1ccccc1	CS(=O)(=O)CN[S](=O)=O + [CH2]Cc1ccccc1	333
cyano	N#CCNS(=O)(=O)CCc1ccccc1	N#CCN[S](=O)=O + [CH2]Cc1ccccc1	336

substituent	molecule	product	bond dissociation enthalpy (kJ/mol)
4-aminophenyl	Nc1ccc(C(N)C(=O)NCC2CCC2)cc1	Nc1ccc(C(N)C(=O)[N]CC2CCC2)cc1 + [H]	449
cyano	N#CC(N)C(=O)NCC1CCC1	N#CC(N)C(=O)[N]CC1CCC1 + [H]	453
H	NCC(=O)NCC1CCC1	NCC(=O)[N]CC1CCC1 + [H]	454
propynyl	CC#CC(N)C(=O)NCC1CCC1	CC#CC(N)C(=O)[N]CC1CCC1 + [H]	454
phenoxy	NC(Oc1ccccc1)C(=O)NCC1CCC1	NC(Oc1ccccc1)C(=O)[N]CC1CCC1 + [H]	459
dimethylphosphino	CP(C)C(N)C(=O)NCC1CCC1	CP(C)C(N)C(=O)[N]CC1CCC1 + [H]	461